Bonds broken and formed (calculated, gas phase, 298.15 K, bond dissociation enthalpies in kcal/mol, ±0.6 kcal/mol)

C=C(c1ccc(C#N)cc1)C1CC1 + Cl (hydrogen chloride) -> C=C(c1ccc(Cl)cc1)C1CC1 + C#N (hydrogen cyanide): ΔH 14.5 kcal/mol
  broken: C-C in C=C(c1ccc(C#N)cc1)C1CC1 134.4, Cl-H in Cl (hydrogen chloride) 103.0
  formed: C-Cl in C=C(c1ccc(Cl)cc1)C1CC1 96.6, C-H in C#N (hydrogen cyanide) 126.3

NC(=O)c1c[nH]c2cc(C(F)(F)F)ccc12 + Cl (hydrogen chloride) -> NC(=O)Cl + FC(F)(F)c1ccc2cc[nH]c2c1: ΔH 7.7 kcal/mol
  broken: C-C in NC(=O)c1c[nH]c2cc(C(F)(F)F)ccc12 109.1, Cl-H in Cl (hydrogen chloride) 103.0
  formed: C-Cl in NC(=O)Cl 84.4, C-H in FC(F)(F)c1ccc2cc[nH]c2c1 120.0